Vibrations (computed, gas phase, harmonic)

**CC[C@H]1CCCC[C@H]2NN[C@@H]3COCS[C@@]123, C12H22N2OS**

Frequencies (harmonic, cm-1): 76, 109, 128, 150, 168, 186, 197, 225, 250, 262, 299, 311, 320, 338, 360, 381, 403, 430, 458, 494, 514, 517, 548, 626, 644, 677, 697, 760, 807, 814, 855, 869, 896, 919, 940, 943, 964, 972, 986, 994, 1012, 1039, 1050, 1080, 1084, 1111, 1115, 1122, 1134, 1146, 1162, 1184, 1188, 1210, 1225, 1239, 1254, 1266, 1290, 1298, 1302, 1326, 1332, 1341, 1356, 1366, 1377, 1388, 1390, 1392, 1393, 1410, 1416, 1420, 1440, 1460, 1482, 1482, 1491, 1495, 1506, 1507, 1510, 1513, 1522, 1534, 2913, 3002, 3004, 3021, 3023, 3025, 3033, 3033, 3039, 3062, 3065, 3071, 3087, 3091, 3104, 3108, 3116, 3120, 3133, 3149, 3326, 3515
Zero-point energy: 897 kJ/mol
Entropy at 298.15 K (vibrations below 60 cm^-1 counted as 60): 489.7 J/(mol K)
Rotational constants (GHz): 0.592, 0.503, 0.399

**CC[C@H]1CCCC[C@@H]2NN[C@H]3COCS[C@@]123, C12H22N2OS**

Frequencies (harmonic, cm-1): 64, 90, 95, 107, 148, 172, 191, 219, 230, 254, 261, 265, 288, 322, 362, 384, 397, 416, 437, 462, 529, 539, 588, 601, 691, 742, 760, 775, 790, 831, 855, 882, 901, 912, 926, 937, 948, 951, 980, 1001, 1011, 1019, 1044, 1062, 1077, 1093, 1102, 1115, 1133, 1140, 1146, 1169, 1175, 1185, 1216, 1235, 1245, 1271, 1280, 1285, 1310, 1322, 1323, 1337, 1344, 1354, 1362, 1369, 1381, 1386, 1394, 1402, 1416, 1418, 1425, 1435, 1486, 1494, 1496, 1500, 1503, 1505, 1514, 1515, 1520, 1522, 2985, 3012, 3023, 3026, 3031, 3036, 3038, 3042, 3043, 3050, 3061, 3068, 3077, 3082, 3093, 3098, 3111, 3118, 3120, 3122, 3499, 3522
Zero-point energy: 895 kJ/mol
Entropy at 298.15 K (vibrations below 60 cm^-1 counted as 60): 503.9 J/(mol K)
Rotational constants (GHz): 0.648, 0.454, 0.375